# Computed enthalpies of homolysis (gas phase, 298.15 K, some bonds left out, ±2 kJ/mol)

## O=Cc1ccc(Br)o1

bond: radicals formed, enthalpy of homolysis (kJ/mol)
C-C: [CH]=O + Brc1cc[c]o1, 447
C-Br: O=Cc1cc[c]o1 + [Br], 358
C-H: O=[C]c1ccc(Br)o1 + [H], 382
C-H: O=Cc1[c]cc(Br)o1 + [H], 506
C-H: O=Cc1c[c]c(Br)o1 + [H], 508

## COc1cc(F)n[nH]1

C-O: [CH3] + [O]c1cc(F)n[nH]1, 234
C-O: C[O] + Fc1c[c][nH]n1, 452
C-F: COc1c[c]n[nH]1 + [F], 541
C-H: [CH2]Oc1cc(F)n[nH]1 + [H], 416
C-H: COc1[c]c(F)n[nH]1 + [H], 512
N-H: COC1=CC(F)=N[N]1 + [H], 398

## CP(C)N1CC1C(=O)O

C-P: [CH3] + C[P]N1CC1C(=O)O, 308
N-P: C[P]C + O=C(O)C1C[N]1, 308
C-C: CP(C)N1[CH]C1 + O=[C]O, 407
C-O: CP(C)N1CC1[C]=O + [OH], 462
C-H: [CH2]P(C)N1CC1C(=O)O + [H], 415
C-H: CP(C)N1[CH]C1C(=O)O + [H], 437
C-H: CP(C)N1C[C]1C(=O)O + [H], 419

## CNC(=O)CCC(C)=O

C-N: [CH3] + CC(=O)CCC([NH])=O, 397
C-N: C[NH] + CC(=O)CC[C]=O, 410
C-C: CN[C]=O + [CH2]CC(C)=O, 376
C-C: [CH2]C(=O)NC + [CH2]C(C)=O, 347
C-C: [CH2]CC(=O)NC + C[C]=O, 359
C-C: CNC(=O)CC[C]=O + [CH3], 359
C-H: [CH2]NC(=O)CCC(C)=O + [H], 390
N-H: C[N]C(=O)CCC(C)=O + [H], 445
C-H: CNC(=O)[CH]CC(C)=O + [H], 400
C-H: CNC(=O)C[CH]C(C)=O + [H], 382
C-H: [CH2]C(=O)CCC(=O)NC + [H], 403